**Tautomers, computed (gas phase, 298.15 K, from a machine-learned potential, ±0.5 kcal/mol)**

tautomer A,tautomer B,ΔH (A to B) (kcal/mol),ΔG (A to B) (kcal/mol)
C=CCN=C(O)NCC(C)(C)C,C=CCNC(=O)NCC(C)(C)C,-16.2,-16.1
C=CCNC(O)=NCC(C)(C)C,C=CCNC(=O)NCC(C)(C)C,-17.1,-16.7